Geometry and vibrations, calculated (isolated molecules, Å, at the energy minimum):

**C[C@H](c1ccncc1)[C@H]1CCCC[C@H]2C[C@H]21, C15H21N**

37
C15H21N
H -1.69 0.72 -1.95
H 3.32 -0.87 -2.46
H -1.13 2.68 0.03
H -0.03 2.19 1.31
N -1.51 -2.04 4.04
H -2.34 0.56 0.15
C 2.28 -0.33 -0.70
C 2.28 -0.83 -2.12
H 1.93 -1.87 -2.13
H 1.82 1.00 -3.17
C -0.03 -0.10 -3.01
C -2.07 -1.50 1.76
H 1.78 1.80 -1.12
C 2.06 1.12 -0.33
C -0.60 0.65 -1.81
H -1.74 2.44 1.67
H -0.27 0.97 3.18
C 1.06 0.07 0.08
H -0.24 1.68 -1.82
H 3.02 -0.83 -0.09
H 2.69 1.56 0.43
H -0.48 0.31 -3.91
H -2.61 -3.28 2.83
H -2.56 -1.81 0.85
C 1.49 -0.04 -3.16
C -1.40 -0.28 1.83
C -1.04 2.06 0.93
H 1.75 -0.44 -4.14
C -0.88 -0.86 4.10
H -0.63 -1.05 -0.55
H 1.12 -0.21 1.12
C -2.09 -2.33 2.87
C -0.36 0.01 -0.45
H -0.41 -0.63 5.04
C -1.34 0.60 0.60
C -0.80 0.04 3.04
H -0.34 -1.15 -2.95

Harmonic vibrations (cm^-1): 37, 48, 56, 91, 173, 208, 221, 228, 248, 269, 288, 315, 347, 383, 387, 412, 447, 498, 540, 553, 595, 627, 678, 726, 760, 772, 785, 827, 840, 853, 872, 885, 887, 923, 948, 952, 979, 990, 1003, 1010, 1026, 1045, 1052, 1060, 1078, 1092, 1096, 1114, 1129, 1138, 1145, 1166, 1185, 1195, 1225, 1244, 1248, 1263, 1275, 1281, 1297, 1307, 1322, 1352, 1373, 1387, 1388, 1398, 1404, 1406, 1416, 1424, 1437, 1447, 1486, 1493, 1498, 1501, 1505, 1514, 1517, 1531, 1605, 1646, 2993, 3011, 3012, 3019, 3024, 3026, 3044, 3053, 3062, 3066, 3072, 3119, 3125, 3135, 3142, 3148, 3166, 3168, 3183, 3203, 3230
Zero-point energy: 207.8 kcal/mol
Entropy at 298.15 K (vibrations below 60 cm^-1 counted as 60): 494.1 J/(mol K)
Rotational constants (GHz): 1.037, 0.302, 0.298

**C[C@H](c1ccncc1)[C@H]1CCCC[C@H]2C[C@@H]21, C15H21N**

37
C15H21N
H 0.61 -3.51 0.45
H 1.68 2.16 -0.83
C 0.89 1.66 -2.80
H 1.84 -0.22 0.03
C 1.77 -3.44 2.25
H 0.99 -0.77 -1.40
H -1.08 2.32 -3.45
C -2.12 -0.99 1.27
N 2.14 -2.80 3.36
C -1.21 0.81 -1.00
C -0.96 2.25 -1.30
C -0.37 2.54 -2.65
C -0.75 -1.12 0.60
H -2.86 -0.64 0.55
H 2.65 1.04 -1.75
C 0.26 -1.71 1.56
C 0.85 -2.94 1.33
H -0.12 3.60 -2.74
H -3.12 1.73 -1.60
H 1.86 -1.09 4.48
H 0.21 -0.07 2.97
H 2.24 -4.40 2.08
H -0.43 2.75 -0.49
C 1.56 -1.61 3.57
C 1.62 1.29 -1.49
C -0.27 0.22 0.02
H 0.61 0.73 -3.30
H -2.44 -1.95 1.68
H -2.07 -0.27 2.09
C -2.33 1.81 -0.87
C 1.08 0.07 -0.70
H 1.60 2.16 -3.46
H -1.30 0.20 -1.89
H -0.84 -1.82 -0.24
C 0.63 -1.03 2.72
H -2.65 2.13 0.12
H -0.17 0.93 0.85

Harmonic vibrations (cm^-1): 35, 41, 64, 106, 155, 168, 195, 232, 245, 271, 278, 311, 338, 375, 385, 386, 443, 459, 497, 536, 580, 597, 678, 750, 761, 770, 799, 830, 833, 865, 885, 892, 903, 929, 942, 968, 979, 986, 1003, 1008, 1032, 1036, 1050, 1063, 1075, 1090, 1093, 1103, 1113, 1135, 1146, 1160, 1189, 1212, 1238, 1245, 1248, 1258, 1263, 1267, 1286, 1290, 1322, 1339, 1348, 1362, 1368, 1378, 1384, 1388, 1408, 1414, 1447, 1458, 1484, 1489, 1496, 1501, 1505, 1506, 1520, 1531, 1607, 1646, 2995, 3002, 3019, 3026, 3028, 3036, 3038, 3065, 3068, 3070, 3086, 3105, 3109, 3127, 3130, 3142, 3166, 3167, 3186, 3189, 3219
Zero-point energy: 207.2 kcal/mol
Entropy at 298.15 K (vibrations below 60 cm^-1 counted as 60): 498.2 J/(mol K)
Rotational constants (GHz): 1.109, 0.296, 0.262

**C[C@H](c1ccncc1)[C@H]1CCCC[C@@H]2C[C@H]21, C15H21N**

37
C15H21N
C 0.03 0.74 -1.13
H 0.59 3.14 0.09
H 0.48 0.07 -3.14
H 1.66 -0.64 0.91
H -1.11 -0.64 3.21
C 0.57 -0.64 0.97
H -3.33 -1.28 2.52
H -2.01 0.34 1.02
C -0.29 0.64 -2.62
H -0.72 1.37 -0.65
H -1.24 0.13 -2.78
H 2.82 4.20 0.34
H 0.59 -1.32 -1.09
C 2.55 0.85 -1.40
C -2.29 -0.66 0.72
C -2.51 -1.59 1.88
H -1.40 -2.30 -0.33
C 0.11 -1.80 1.89
N 3.86 2.69 -0.59
C -2.79 -0.71 -0.70
H 0.90 -1.95 2.63
C -0.01 -0.65 -0.47
H 0.06 -2.73 1.32
H -2.73 -2.59 1.51
H -1.25 -2.36 3.46
H 2.55 -0.11 -1.91
H 0.30 0.30 1.45
C 2.72 3.24 -0.15
H 4.68 1.08 -1.56
C -1.41 -1.22 -0.36
C 1.47 2.65 -0.30
C -1.20 -1.59 2.68
H -3.51 -1.45 -1.00
H -2.90 0.25 -1.19
C 1.36 1.42 -0.94
H -0.34 1.63 -3.08
C 3.75 1.51 -1.21

Harmonic vibrations (cm^-1): 34, 48, 72, 96, 172, 201, 204, 226, 230, 272, 286, 325, 349, 386, 391, 418, 425, 491, 495, 528, 575, 631, 677, 735, 764, 783, 809, 827, 835, 844, 879, 885, 905, 928, 940, 978, 984, 996, 1000, 1003, 1010, 1036, 1053, 1070, 1076, 1090, 1096, 1106, 1111, 1125, 1139, 1151, 1196, 1219, 1229, 1240, 1244, 1260, 1267, 1273, 1293, 1296, 1330, 1339, 1352, 1365, 1375, 1378, 1384, 1393, 1401, 1412, 1447, 1455, 1485, 1491, 1496, 1500, 1503, 1508, 1518, 1531, 1609, 1647, 3001, 3013, 3014, 3019, 3024, 3026, 3040, 3063, 3066, 3073, 3076, 3112, 3117, 3130, 3132, 3141, 3166, 3168, 3185, 3188, 3219
Zero-point energy: 207.4 kcal/mol
Entropy at 298.15 K (vibrations below 60 cm^-1 counted as 60): 494.1 J/(mol K)
Rotational constants (GHz): 1.037, 0.316, 0.280

**C[C@H](c1ccncc1)c1ccccc1C[C@H]1CC[C@H](C)[C@H](Br)C1, C21H26BrN**

49
C21H26BrN
H -1.59 4.02 0.31
C -2.13 -0.61 -2.05
H -0.37 3.70 1.53
C -1.15 3.24 0.92
H 3.81 3.57 -0.91
H 2.14 2.47 0.55
C -3.41 -0.12 -2.26
H 0.38 -1.23 -1.87
C 1.15 -3.53 1.94
H 1.00 4.29 -3.82
C -1.19 0.09 -1.29
H -4.12 -0.68 -2.85
C 0.18 -0.51 -1.08
H -0.01 1.46 0.73
H 2.42 -0.67 0.46
C -0.53 2.14 0.06
H 1.48 -4.18 1.11
C 1.36 -4.30 3.24
C 0.22 3.28 -2.09
C 2.04 -2.30 1.81
H 0.82 -5.24 3.21
H 1.00 -3.72 4.09
Br 1.75 -1.04 3.31
C -1.55 1.33 -0.73
H -1.84 -1.56 -2.48
C 1.80 -1.57 0.50
C 0.33 -1.22 0.27
C 1.84 2.87 -0.41
C -2.84 1.81 -0.95
N 2.49 3.99 -2.43
H -0.26 -3.15 -0.45
C 1.22 3.88 -2.84
C -0.52 -2.48 0.37
H -4.76 1.50 -1.85
H -1.91 2.84 1.58
C 2.78 3.48 -1.23
H 2.14 -2.23 -0.30
H -0.90 -4.11 1.73
H 3.08 -2.57 1.93
C 0.52 2.75 -0.84
C -3.77 1.10 -1.70
H 0.02 -0.54 1.07
H -0.79 3.21 -2.49
H 2.42 -4.51 3.41
H -3.13 2.76 -0.52
H -1.58 -2.22 0.24
H -0.67 -2.56 2.52
C -0.32 -3.19 1.70
H 0.94 0.27 -1.16

Harmonic vibrations (cm^-1): 18, 20, 26, 37, 56, 65, 102, 108, 131, 168, 174, 208, 214, 232, 254, 274, 277, 293, 300, 311, 330, 360, 384, 406, 428, 452, 467, 474, 501, 516, 570, 589, 592, 612, 633, 677, 681, 737, 761, 763, 781, 795, 811, 829, 835, 853, 866, 888, 893, 915, 933, 962, 966, 981, 991, 1000, 1002, 1004, 1009, 1032, 1038, 1056, 1070, 1082, 1085, 1091, 1095, 1107, 1117, 1131, 1140, 1155, 1170, 1180, 1205, 1214, 1230, 1236, 1242, 1247, 1258, 1261, 1284, 1288, 1313, 1316, 1328, 1336, 1340, 1352, 1358, 1364, 1376, 1380, 1396, 1402, 1410, 1411, 1417, 1446, 1476, 1486, 1490, 1498, 1501, 1501, 1502, 1508, 1512, 1526, 1530, 1608, 1624, 1643, 1652, 2978, 2997, 3000, 3024, 3030, 3036, 3039, 3039, 3055, 3072, 3075, 3078, 3081, 3101, 3110, 3119, 3121, 3123, 3162, 3167, 3169, 3179, 3184, 3190, 3198, 3208
Zero-point energy: 266.0 kcal/mol
Entropy at 298.15 K (vibrations below 60 cm^-1 counted as 60): 636.3 J/(mol K)
Rotational constants (GHz): 0.293, 0.138, 0.111

**C[C@H](c1ccncc1)c1ccccc1C[C@H]1CC[C@@H](C)[C@H](Br)C1, C21H26BrN**

49
C21H26BrN
H -0.78 -1.55 -2.50
C 1.25 -2.42 0.05
H -0.43 2.46 0.94
C -1.93 0.50 3.17
C -0.03 1.45 1.08
H 1.63 0.30 0.36
H 1.68 -2.01 -3.72
Br -1.38 3.29 3.56
H -3.11 -0.09 1.47
H 1.17 2.03 2.79
H -2.76 1.63 1.55
H -0.43 1.25 4.53
H -0.73 -1.32 2.95
C 0.29 2.63 -1.73
C 1.82 -0.87 -1.87
C -1.25 -2.88 -0.88
H 0.62 -3.75 1.62
C -2.33 0.64 1.70
C -0.76 1.42 3.51
C -0.05 2.85 -3.05
H 2.64 -0.63 -1.18
H 3.13 -1.00 -3.60
H -1.32 -1.03 4.59
H -2.42 -1.60 3.33
C 0.80 0.67 -3.60
N -0.90 -3.49 0.26
H 0.84 0.31 2.67
C 0.87 -1.78 -1.13
H 2.24 -2.27 0.47
C 0.20 1.86 -4.00
C 0.34 -3.25 0.70
C -1.15 0.46 0.76
C 0.40 1.30 2.53
H -1.48 0.58 -0.27
H -0.76 -0.56 0.84
C 0.88 1.43 -1.31
H 2.99 -2.49 -2.66
H -0.06 2.01 -5.03
H 0.10 3.40 -1.00
H 1.94 2.02 0.44
C 1.15 0.44 -2.27
C -0.42 -2.03 -1.60
C 1.19 1.27 0.16
C 2.44 -1.64 -3.04
H -2.26 -3.07 -1.23
H 1.01 -0.08 -4.35
H -2.78 0.79 3.80
H -0.51 3.78 -3.35
C -1.58 -0.95 3.53

Harmonic vibrations (cm^-1): 26, 36, 40, 57, 63, 73, 95, 113, 137, 168, 176, 203, 216, 239, 246, 264, 282, 294, 307, 313, 334, 344, 383, 400, 427, 438, 450, 494, 498, 535, 567, 586, 606, 633, 643, 677, 700, 743, 751, 762, 784, 789, 812, 815, 834, 847, 864, 888, 889, 913, 922, 964, 968, 979, 993, 1000, 1003, 1005, 1010, 1012, 1020, 1056, 1066, 1076, 1082, 1090, 1094, 1108, 1108, 1132, 1135, 1171, 1175, 1181, 1202, 1207, 1218, 1233, 1240, 1242, 1246, 1262, 1293, 1300, 1313, 1319, 1321, 1337, 1347, 1354, 1365, 1376, 1381, 1386, 1390, 1397, 1410, 1410, 1418, 1445, 1475, 1484, 1486, 1491, 1500, 1501, 1507, 1512, 1513, 1528, 1530, 1608, 1623, 1643, 1652, 3008, 3022, 3032, 3034, 3037, 3039, 3042, 3044, 3054, 3077, 3078, 3088, 3102, 3102, 3112, 3119, 3121, 3123, 3163, 3170, 3171, 3180, 3186, 3190, 3199, 3209
Zero-point energy: 266.3 kcal/mol
Entropy at 298.15 K (vibrations below 60 cm^-1 counted as 60): 634.4 J/(mol K)
Rotational constants (GHz): 0.314, 0.145, 0.112

**C[C@H](c1ccncc1)c1ccnc(N[C@@H](N(C)C)n2cnnn2)c1, C16H20N8**

44
C16H20N8
N 1.63 -1.43 -0.79
C -0.08 1.16 3.24
C -2.14 0.14 2.17
H -0.42 0.16 0.04
H 0.88 0.23 -1.67
H 3.18 0.83 0.06
H 2.67 -1.99 -2.93
H 3.23 2.05 -2.00
C 2.40 -2.24 -0.05
N 0.57 -3.24 -0.48
H -2.60 -1.55 -0.03
C -0.71 0.65 2.10
N 2.19 0.81 -0.16
N 2.91 -0.02 -2.22
H 2.14 1.62 -3.33
N -4.19 0.99 -1.55
H 1.77 1.89 4.02
H 3.88 1.32 -3.48
H 3.38 -1.98 0.31
C -4.07 1.90 -0.58
C -2.88 0.40 0.87
H -1.54 -1.93 1.87
N 0.48 -2.08 -1.05
C 0.03 0.54 0.94
C -3.43 1.66 0.63
C 1.85 -0.05 -1.24
H -3.35 2.44 1.37
H 1.72 -0.78 -3.82
H -1.66 -1.44 3.55
C 1.38 0.91 0.97
C 1.26 1.50 3.16
N 2.00 1.37 2.05
C 2.67 -0.97 -3.30
H -0.62 1.26 4.17
H -3.77 -0.94 -2.10
H -4.50 2.88 -0.77
H -2.65 0.71 2.95
H 3.48 -0.88 -4.02
C -2.12 -1.34 2.57
C 3.04 1.32 -2.78
C -3.66 -0.21 -1.31
H -3.13 -1.74 2.61
N 1.77 -3.37 0.15
C -3.01 -0.55 -0.13

Harmonic vibrations (cm^-1): 9, 20, 28, 32, 46, 50, 79, 84, 95, 139, 175, 178, 218, 219, 242, 250, 261, 279, 287, 301, 350, 374, 383, 388, 402, 415, 464, 500, 509, 556, 582, 628, 637, 666, 675, 678, 695, 731, 749, 764, 773, 821, 829, 838, 845, 870, 881, 888, 912, 964, 980, 982, 986, 1005, 1005, 1010, 1033, 1043, 1069, 1072, 1075, 1088, 1096, 1114, 1117, 1124, 1126, 1166, 1180, 1192, 1195, 1222, 1224, 1245, 1252, 1267, 1273, 1281, 1296, 1311, 1323, 1336, 1355, 1361, 1371, 1382, 1413, 1446, 1448, 1462, 1466, 1474, 1486, 1498, 1500, 1502, 1511, 1514, 1514, 1524, 1532, 1542, 1607, 1618, 1646, 1657, 2973, 2982, 2990, 3039, 3041, 3108, 3109, 3120, 3126, 3152, 3165, 3168, 3174, 3174, 3186, 3197, 3205, 3206, 3294, 3577
Zero-point energy: 226.2 kcal/mol
Entropy at 298.15 K (vibrations below 60 cm^-1 counted as 60): 640.2 J/(mol K)
Rotational constants (GHz): 0.311, 0.184, 0.164